Calculated bond dissociation enthalpy by substituent (isolated molecules, 298.15 K, ±0.6 kcal/mol)

substituent	molecule	product	bond dissociation enthalpy (kcal/mol)
amino	Cc1cc2cccc(N)c2[nH]1	CC1=Cc2cccc(N)c2[N]1 + [H]	85.9
tert-butyl	Cc1cc2cccc(C(C)(C)C)c2[nH]1	CC1=Cc2cccc(C(C)(C)C)c2[N]1 + [H]	89.2
methoxy	COc1cccc2cc(C)[nH]c12	COc1cccc2c1[N]C(C)=C2 + [H]	90.3
benzyl	Cc1cc2cccc(Cc3ccccc3)c2[nH]1	CC1=Cc2cccc(Cc3ccccc3)c2[N]1 + [H]	91.5
carbamoyl	Cc1cc2cccc(C(N)=O)c2[nH]1	CC1=Cc2cccc(C(N)=O)c2[N]1 + [H]	91.6
phenyl	Cc1cc2cccc(-c3ccccc3)c2[nH]1	CC1=Cc2cccc(-c3ccccc3)c2[N]1 + [H]	91.8
acetoxy	CC(=O)Oc1cccc2cc(C)[nH]c12	CC(=O)Oc1cccc2c1[N]C(C)=C2 + [H]	92.3
hydroxymethyl	Cc1cc2cccc(CO)c2[nH]1	CC1=Cc2cccc(CO)c2[N]1 + [H]	93.4
carboxy	Cc1cc2cccc(C(=O)O)c2[nH]1	CC1=Cc2cccc(C(=O)O)c2[N]1 + [H]	94.0
cyano	Cc1cc2cccc(C#N)c2[nH]1	CC1=Cc2cccc(C#N)c2[N]1 + [H]	94.9
methylsulfonyl	Cc1cc2cccc(S(C)(=O)=O)c2[nH]1	CC1=Cc2cccc(S(C)(=O)=O)c2[N]1 + [H]	97.0
methoxycarbonyl	COC(=O)c1cccc2cc(C)[nH]c12	COC(=O)c1cccc2c1[N]C(C)=C2 + [H]	99.8